Distorted molecules, computed positions (Å) and forces (eV/Å, ±0.009). Atoms in the order of the SMILES, hydrogens last

O=C1OC[C@H](Br)[C@@H]1c1ccco1:

Energy above the relaxed shape: 9.06 eV

19
positions, forces
O -1.58 0.02 2.07 -5.38 -6.44 7.09
C -1.06 0.62 1.34 5.24 7.18 -6.41
O -1.38 2.26 1.35 -1.65 -4.95 2.13
C -0.60 2.85 0.48 8.57 -5.42 3.76
C 0.17 1.56 -0.34 1.27 4.66 -1.18
Br -0.89 1.45 -1.80 -2.14 -0.98 -3.45
C 0.24 0.30 0.35 -2.75 17.24 11.16
C 0.48 -0.82 -0.01 -1.54 -19.36 -6.33
C -0.45 -2.09 -0.22 -0.22 5.21 4.14
C 0.32 -3.05 -0.78 2.73 2.69 -1.00
C 1.53 -2.42 -1.13 -9.91 3.72 10.04
O 1.60 -1.11 -0.64 0.94 -2.15 -1.43
H 0.39 3.16 1.04 -1.84 1.06 -1.17
H -1.17 3.38 -0.08 -2.32 4.10 -4.19
H 1.08 2.02 -0.72 0.38 -0.52 0.32
H 1.18 0.56 1.39 -1.98 -0.15 -2.18
H -1.42 -2.13 0.36 1.32 -0.10 -1.21
H 0.00 -3.95 -1.14 -0.52 -2.32 -0.66
H 2.10 -2.64 -1.74 9.81 -3.46 -9.45

CC(=O)NC/C(O)=C/C(C)(C)C:

Energy above the relaxed shape: 0.42 eV

29
positions, forces
C -0.53 2.46 3.84 -0.78 -0.01 1.43
C -0.50 1.16 3.14 -1.51 -1.32 -0.48
O -1.48 0.38 3.10 0.86 1.07 0.44
N 0.60 0.86 2.47 2.05 0.38 -0.41
C 0.78 -0.44 1.79 0.69 0.26 -0.28
C 0.07 -0.50 0.46 1.42 -0.13 -0.16
O -1.25 -0.45 0.54 -0.77 -0.35 -2.20
C 0.75 -0.64 -0.70 -0.28 0.20 0.00
C 0.19 -0.73 -2.11 -2.09 0.42 1.12
C 1.28 -0.82 -3.09 1.74 -0.64 -0.04
C -0.73 -1.96 -2.21 1.93 -1.80 -0.72
C -0.72 0.50 -2.42 1.90 0.96 1.12
H -1.33 3.05 3.41 -0.06 0.13 0.06
H -0.79 2.27 4.92 0.15 0.23 -0.89
H 0.39 3.02 3.81 0.35 0.10 -0.13
H 1.40 1.54 2.46 -1.14 -1.00 0.00
H 0.41 -1.24 2.44 0.08 0.27 0.01
H 1.87 -0.56 1.63 -0.59 -0.05 0.13
H -1.53 -0.28 1.42 -0.44 0.34 1.91
H 1.83 -0.65 -0.62 0.12 -0.06 0.14
H 1.92 -1.71 -2.91 -0.35 0.28 0.03
H 1.97 0.03 -3.06 -0.19 0.16 -0.01
H 0.91 -0.93 -4.09 -0.35 0.08 -0.74
H -0.13 -2.90 -1.97 -0.72 1.10 -0.45
H -1.50 -1.93 -1.49 -1.17 0.26 1.05
H -1.19 -2.09 -3.20 0.29 0.18 0.24
H -0.05 1.42 -2.35 -0.94 -0.88 -0.26
H -1.10 0.40 -3.42 -0.38 0.09 -0.60
H -1.52 0.64 -1.69 0.17 -0.25 -0.28